# Isomers of C4H7FO3S (computed, gas phase, 298.15 K, ±1.7 kJ/mol)

| isomer | relative enthalpy (kJ/mol) |
| --- | --- |
| CS(=O)(=O)[C@@H](C=O)CF | 83.8 |
| C[S@@](=O)[C@H](CF)C(=O)O | 29.9 |
| C[S@@](=O)COC(=O)CF | 99.4 |
| O=C(OCS)OCCF | 0.0 |
| C[S@@](=O)C[C@H](F)C(=O)O | 37.4 |